**Bond strengths of O=[N+]([O-])COC[N+](=O)[O-], computed (isolated molecules, 298.15 K, ±0.5 kcal/mol)**

bond: radicals formed | bond dissociation enthalpy (kcal/mol)
C-N: O=[N+][O-] + [CH2]OC[N+](=O)[O-] | 58.8
C-O: [CH2][N+](=O)[O-] + [O]C[N+](=O)[O-] | 85.9
C-H: O=[N+]([O-])[CH]OC[N+](=O)[O-] + hydrogen atom ([H]) | 96.8